Bonds broken and formed, computed (isolated molecules, 298.15 K, bond dissociation enthalpies in kJ/mol, ±2 kJ/mol)

CSc1ccnc(C#N)c1 + [H][H] -> CS + N#Cc1ccccn1; broken S-C in CSc1ccnc(C#N)c1 367.7, H-H in [H][H] 435.4; formed S-H in CS 360.3, C-H in N#Cc1ccccn1 472.4; ΔH 803.1 - 832.7 = -29.6 kJ/mol